Computed vibrations (isolated molecules, harmonic)

C[S@](=O)[C@@H]1C=CCC[C@H]1c1ccc([N+](=O)[O-])cc1, C13H15NO3S:

Frequencies (harmonic, cm-1): 22, 40, 47, 57, 86, 94, 140, 159, 196, 207, 229, 268, 276, 298, 334, 359, 379, 417, 429, 430, 483, 524, 544, 587, 641, 650, 695, 700, 709, 756, 766, 796, 836, 851, 861, 875, 878, 908, 943, 950, 966, 985, 997, 998, 1005, 1035, 1049, 1077, 1104, 1116, 1128, 1135, 1166, 1191, 1199, 1205, 1233, 1264, 1308, 1330, 1331, 1344, 1353, 1375, 1382, 1387, 1398, 1431, 1454, 1459, 1474, 1479, 1494, 1535, 1584, 1648, 1654, 1690, 3018, 3039, 3040, 3045, 3050, 3077, 3094, 3151, 3157, 3161, 3180, 3180, 3203, 3233, 3234
Zero-point energy: 164.7 kcal/mol
Entropy at 298.15 K (vibrations below 60 cm^-1 counted as 60): 548.2 J/(mol K)
Rotational constants (GHz): 0.845, 0.181, 0.174

C[S@](=O)[C@H]1C=CCC[C@H]1c1cccs1, C11H14OS2:

Frequencies (harmonic, cm-1): 31, 53, 70, 98, 118, 184, 196, 233, 248, 266, 278, 328, 360, 380, 446, 468, 520, 568, 583, 600, 645, 699, 706, 724, 753, 759, 822, 845, 865, 872, 910, 917, 945, 958, 987, 992, 1001, 1043, 1062, 1081, 1094, 1104, 1114, 1150, 1170, 1214, 1238, 1266, 1280, 1317, 1326, 1333, 1346, 1380, 1389, 1412, 1428, 1455, 1479, 1480, 1483, 1504, 1579, 1697, 3006, 3014, 3026, 3044, 3057, 3070, 3118, 3149, 3156, 3160, 3181, 3215, 3229, 3255
Zero-point energy: 142.3 kcal/mol
Entropy at 298.15 K (vibrations below 60 cm^-1 counted as 60): 486.7 J/(mol K)
Rotational constants (GHz): 0.862, 0.442, 0.375